Calculated isomers (gas phase, 298.15 K):

**C13H16O2 (±1 kJ/mol)**

{"isomer": "C=C[C@H](C)OC/C=C/Oc1ccccc1", "enthalpy_above_the_lowest_of_these_kj_per_mol": 0.0}
{"isomer": "C=C[C@H](C)OC/C=C\\Oc1ccccc1", "enthalpy_above_the_lowest_of_these_kj_per_mol": 0.1}

**C7H9ClO2 (±0.8 kJ/mol)**

{"isomer": "O=C(O)[C@H]1C[C@H]1/C=C/CCl", "enthalpy_above_the_lowest_of_these_kj_per_mol": 0.0}
{"isomer": "O=C(O)[C@H]1C[C@@H]1/C=C/CCl", "enthalpy_above_the_lowest_of_these_kj_per_mol": 0.3}
{"isomer": "O=C(O)[C@H]1C[C@@H]1/C=C\\CCl", "enthalpy_above_the_lowest_of_these_kj_per_mol": 5.5}
{"isomer": "O=C(O)[C@H]1C[C@H]1/C=C\\CCl", "enthalpy_above_the_lowest_of_these_kj_per_mol": 7.3}

**C13H11FN2O2 (±3 kJ/mol)**

{"isomer": "O=C(O)[C@H](Nc1ccc(F)cc1)c1ccncc1", "enthalpy_above_the_lowest_of_these_kj_per_mol": 0.0}
{"isomer": "O=C(NOc1ccccc1)Nc1ccc(F)cc1", "enthalpy_above_the_lowest_of_these_kj_per_mol": 130.7}

**C12H23NO2 (±1 kJ/mol)**

{"isomer": "COCN1CCC[C@H]2C[C@H](CCO)C[C@@H]21", "enthalpy_above_the_lowest_of_these_kj_per_mol": 0.0}
{"isomer": "COCN1CCC[C@H]2C[C@@H](CCO)C[C@@H]21", "enthalpy_above_the_lowest_of_these_kj_per_mol": 0.8}
{"isomer": "COCN1CCC[C@H]2C[C@H](CCO)C[C@H]21", "enthalpy_above_the_lowest_of_these_kj_per_mol": 4.9}
{"isomer": "COCN1CCC[C@H]2C[C@@H](CCO)C[C@H]21", "enthalpy_above_the_lowest_of_these_kj_per_mol": 8.4}

**C5H2FNO (±1.5 kJ/mol)**

{"isomer": "N#Cc1ccc(F)o1", "enthalpy_above_the_lowest_of_these_kj_per_mol": 0.0}
{"isomer": "N#Cc1cocc1F", "enthalpy_above_the_lowest_of_these_kj_per_mol": 15.0}
{"isomer": "C#Cc1coc(F)n1", "enthalpy_above_the_lowest_of_these_kj_per_mol": 110.8}
{"isomer": "C#Cc1cc(F)no1", "enthalpy_above_the_lowest_of_these_kj_per_mol": 216.0}

**C9H10O2S (±0.9 kJ/mol)**

{"isomer": "C[S@](=O)[C@H]1O[C@@H]1c1ccccc1", "enthalpy_above_the_lowest_of_these_kj_per_mol": 0.0}
{"isomer": "C[S@](=O)[C@@H]1O[C@H]1c1ccccc1", "enthalpy_above_the_lowest_of_these_kj_per_mol": 3.4}
{"isomer": "C[S@](=O)[C@@H]1O[C@@H]1c1ccccc1", "enthalpy_above_the_lowest_of_these_kj_per_mol": 8.1}
{"isomer": "C[S@](=O)[C@H]1O[C@H]1c1ccccc1", "enthalpy_above_the_lowest_of_these_kj_per_mol": 10.0}